**Heats of reaction (calculated, gas phase, 298.15 K, ±0.7 kcal/mol)**

reaction: type, ΔH (kcal/mol)
COC1CCCCC1C(C)C + ClCl = COC1CCCCC1C(C)CCl + Cl: chlorination of a saturated carbon, -30.2